## Bond dissociation enthalpies, calculated (isolated molecules, 298.15 K, some bonds left out, ±0.02 eV)

### FC(F)(F)C1CCSC1

bond	radicals formed	bond dissociation enthalpy (eV)
C-H	FC(F)(F)C1[CH]SCC1 + hydrogen atom ([H])	3.935
C-H	FC(F)(F)C1C[CH]SC1 + hydrogen atom ([H])	3.965
C-C	F[C](F)F + [CH]1CCSC1	4.271
C-H	FC(F)(F)[C]1CCSC1 + hydrogen atom ([H])	4.289
C-H	FC(F)(F)C1[CH]CSC1 + hydrogen atom ([H])	4.290
C-F	fluorine atom ([F]) + F[C](F)C1CCSC1	5.527

### Cc1csc(Br)n1

bond	radicals formed	bond dissociation enthalpy (eV)
C-Br	Cc1cs[c]n1 + bromine atom ([Br])	3.397
C-H	[CH2]c1csc(Br)n1 + hydrogen atom ([H])	3.928
C-C	methyl radical ([CH3]) + Brc1n[c]cs1	4.664
C-H	Cc1[c]sc(Br)n1 + hydrogen atom ([H])	5.127

### O=C1CCC1S

bond	radicals formed	bond dissociation enthalpy (eV)
C-S	O=C1[CH]CC1 + sulfanyl radical ([SH])	2.931
C-H	O=C1CC[C]1S + hydrogen atom ([H])	3.541
S-H	O=C1CCC1[S] + hydrogen atom ([H])	3.752
C-H	O=C1[CH]CC1S + hydrogen atom ([H])	4.054
C-H	O=C1C[CH]C1S + hydrogen atom ([H])	4.369

### COC(CO)CC(F)F

bond	radicals formed	bond dissociation enthalpy (eV)
C-C	CO[CH]CC(F)F + [CH2]O	3.633
C-O	methyl radical ([CH3]) + [O]C(CO)CC(F)F	3.709
C-O	methoxy radical (C[O]) + OC[CH]CC(F)F	3.816
C-C	CO[CH]CO + [CH2]C(F)F	3.860
C-H	COC([CH]O)CC(F)F + hydrogen atom ([H])	4.087
C-O	[CH2]C(CC(F)F)OC + hydroxyl radical ([OH])	4.134
C-C	[CH2]C(CO)OC + F[CH]F	4.145
C-H	CO[C](CO)CC(F)F + hydrogen atom ([H])	4.179
C-H	[CH2]OC(CO)CC(F)F + hydrogen atom ([H])	4.221
C-H	COC(CO)C[C](F)F + hydrogen atom ([H])	4.437
C-H	COC([CH]C(F)F)CO + hydrogen atom ([H])	4.459
O-H	COC(C[O])CC(F)F + hydrogen atom ([H])	4.592
C-F	COC(CO)C[CH]F + fluorine atom ([F])	5.282

### CC(=O)ON=C[SiH3]

bond	radicals formed	bond dissociation enthalpy (eV)
N-O	CC([O])=O + [N]=C[SiH3]	2.050
C-O	acetyl radical (C[C]=O) + [O]N=C[SiH3]	3.046
Si-H	CC(=O)ON=C[SiH2] + hydrogen atom ([H])	3.911
C-Si	[CH]=NOC(C)=O + [SiH3]	3.927
C-C	methyl radical ([CH3]) + O=[C]ON=C[SiH3]	3.984
C-H	[CH2]C(=O)ON=C[SiH3] + hydrogen atom ([H])	4.280

### Oc1cnc(S)nc1

bond	radicals formed	bond dissociation enthalpy (eV)
O-H	[O]c1cnc(S)nc1 + hydrogen atom ([H])	3.716
C-S	Oc1cn[c]nc1 + sulfanyl radical ([SH])	3.784
S-H	Oc1cnc([S])nc1 + hydrogen atom ([H])	3.853
C-H	Oc1[c]nc(S)nc1 + hydrogen atom ([H])	4.590
C-O	hydroxyl radical ([OH]) + Sc1nc[c]cn1	4.817